Computed deprotonation enthalpies (gas phase, 298.15 K, ±0.5 kcal/mol):

OC1C=CC=C1:

ion formed: atom | deprotonation enthalpy (kcal/mol)
- [O-]C1C=CC=C1: O | 371.6

OCCC1C=CC=C1:

- [O-]CCC1C=CC=C1: O | 371.3

NC1C=CC=CC=C1:

- [NH-]C1C=CC=CC=C1: N | 381.7

O=CC1C=CC=CC=C1:

- O=C[C-]1C=CC=CC=C1: C | 343.0

OC1C=CC=CC=C1:

- [O-]C1C=CC=CC=C1: O | 369.5